Conformers (computed, gas phase, atoms numbered as in the SMILES, hydrogens last, machine-learned potential, ±0.4 kJ/mol)

C=CC/C(=N\C)c1ccc(N)cc1

conformer	shape	relative energy (kJ/mol)
1	C1-C2-C3-C4 5°; C2-C3-C4-N5 -90°; C3-C4-C7-C8 167°; C9-C10-N11-H24 157°	0.0
2	C1-C2-C3-C4 124°; C2-C3-C4-N5 -92°; C3-C4-C7-C8 174°; C9-C10-N11-H24 26°	3.1
3	C1-C2-C3-C4 -123°; C2-C3-C4-N5 94°; C3-C4-C7-C8 4°; C9-C10-N11-H24 -158°	3.2
4	C1-C2-C3-C4 -129°; C2-C3-C4-N5 -91°; C3-C4-C7-C8 170°; C9-C10-N11-H24 -26°	4.3

CC[C@H](O)/C=C/C(=O)[N+](=O)[O-]

conformer	shape	relative energy (kJ/mol)
1	C1-C2-C3-O4 -63°; C2-C3-O4-H18 168°; C2-C3-C5-C6 113°; C5-C6-C7-O8 0°; C6-C7-N9-O10 -172°	0.0
2	C1-C2-C3-O4 60°; C2-C3-O4-H18 170°; C2-C3-C5-C6 115°; C5-C6-C7-O8 0°; C6-C7-N9-O10 8°	1.4
3	C1-C2-C3-O4 61°; C2-C3-O4-H18 58°; C2-C3-C5-C6 122°; C5-C6-C7-O8 -1°; C6-C7-N9-O10 168°	1.7
4	C1-C2-C3-O4 -176°; C2-C3-O4-H18 53°; C2-C3-C5-C6 118°; C5-C6-C7-O8 -2°; C6-C7-N9-O10 -6°	2.8
5	C1-C2-C3-O4 -62°; C2-C3-O4-H18 176°; C2-C3-C5-C6 -116°; C5-C6-C7-O8 0°; C6-C7-N9-O10 -1°	3.0

CC[C@H](O)/C=C\C(=O)[N+](=O)[O-]

conformer	shape	relative energy (kJ/mol)
1	C1-C2-C3-O4 -64°; C2-C3-O4-H18 164°; C2-C3-C5-C6 -91°; C5-C6-C7-O8 12°; C6-C7-N9-O10 -178°	0.0
2	C1-C2-C3-O4 -64°; C2-C3-O4-H18 163°; C2-C3-C5-C6 -166°; C5-C6-C7-O8 -14°; C6-C7-N9-O10 6°; hydrogen bond O4-H···O8 2.13 Å	0.5
3	C1-C2-C3-O4 -175°; C2-C3-O4-H18 164°; C2-C3-C5-C6 -163°; C5-C6-C7-O8 -17°; C6-C7-N9-O10 172°; hydrogen bond O4-H···O8 2.18 Å	1.5
4	C1-C2-C3-O4 62°; C2-C3-O4-H18 165°; C2-C3-C5-C6 -90°; C5-C6-C7-O8 10°; C6-C7-N9-O10 -2°	3.0
5	C1-C2-C3-O4 -176°; C2-C3-O4-H18 60°; C2-C3-C5-C6 -100°; C5-C6-C7-O8 10°; C6-C7-N9-O10 -180°	3.3

CS(=O)(=O)C[C@H](C=O)S(C)(=O)=O

conformer	shape	relative energy (kJ/mol)
1	C1-S2-C5-C6 179°; S2-C5-C6-C7 -72°; C5-C6-C7-O8 158°; C5-C6-S9-C10 -169°	0.0
2	C1-S2-C5-C6 169°; S2-C5-C6-C7 -134°; C5-C6-C7-O8 6°; C5-C6-S9-C10 -83°	0.7
3	C1-S2-C5-C6 -75°; S2-C5-C6-C7 -69°; C5-C6-C7-O8 158°; C5-C6-S9-C10 -173°	3.1
4	C1-S2-C5-C6 -80°; S2-C5-C6-C7 -83°; C5-C6-C7-O8 -36°; C5-C6-S9-C10 61°	3.3
5	C1-S2-C5-C6 167°; S2-C5-C6-C7 -81°; C5-C6-C7-O8 -39°; C5-C6-S9-C10 60°	4.0

CC(C)NC(=O)NB(O)O

conformer	shape	relative energy (kJ/mol)
1	C1-C2-N4-C5 -76°; C2-N4-C5-O6 -7°; N4-C5-N7-B8 180°; C5-N7-B8-O9 1°; N7-B8-O9-H20 -1°; hydrogen bond O9-H···O6 1.84 Å	0.0
2	C1-C2-N4-C5 78°; C2-N4-C5-O6 4°; N4-C5-N7-B8 2°; C5-N7-B8-O9 180°; N7-B8-O9-H20 1°; hydrogen bond N4-H···O10 1.98 Å	19.6
3	C1-C2-N4-C5 -76°; C2-N4-C5-O6 -6°; N4-C5-N7-B8 -3°; C5-N7-B8-O9 -180°; N7-B8-O9-H20 180°; hydrogen bond N4-H···O10 2.00 Å	27.8

CN(C(=O)Nc1ccc2ccccc2c1)c1cccnn1

conformer	shape	relative energy (kJ/mol)
1	C1-N2-C3-O4 0°; N2-C3-N5-C6 -180°; C3-N5-C6-C7 179°; C1-N2-C16-C17 -1°; hydrogen bond N5-H···N21 1.76 Å	0.0
2	C1-N2-C3-O4 0°; N2-C3-N5-C6 -180°; C3-N5-C6-C7 0°; C1-N2-C16-C17 0°; hydrogen bond N5-H···N21 1.76 Å	3.3
3	C1-N2-C3-O4 -161°; N2-C3-N5-C6 -177°; C3-N5-C6-C7 -168°; C1-N2-C16-C17 -173°	20.8